Conformers, calculated (gas phase, atoms numbered as in the SMILES, hydrogens last, ±0.4 kJ/mol):

OC[C@H]1CC[C@H]2CSCC[C@]2(OC(F)(F)F)O1

conformer: shape | energy above the lowest (kJ/mol)
1: H18-O1-C2-C3 -58°; O1-C2-C3-C4 -57°; C10-C11-O12-C13 -53°; C11-O12-C13-F14 -163° | 0.0
2: H18-O1-C2-C3 61°; O1-C2-C3-C4 171°; C10-C11-O12-C13 -49°; C11-O12-C13-F14 87°; C2 on C3 axial; C7 on C6 equatorial; C10 on C11 equatorial; O12 on C11 axial; C5 on C6 equatorial; O12 on C11 axial; O17 on C11 equatorial | 2.3
3: H18-O1-C2-C3 179°; O1-C2-C3-C4 68°; C10-C11-O12-C13 -50°; C11-O12-C13-F14 -156°; C2 on C3 axial; C7 on C6 equatorial; C10 on C11 equatorial; O12 on C11 axial; C5 on C6 equatorial; O12 on C11 axial; O17 on C11 equatorial | 5.1
4: H18-O1-C2-C3 -71°; O1-C2-C3-C4 -38°; C10-C11-O12-C13 -48°; C11-O12-C13-F14 -39°; C2 on C3 axial; C7 on C6 equatorial; C10 on C11 equatorial; O12 on C11 axial; C5 on C6 equatorial; O12 on C11 axial; O17 on C11 equatorial; hydrogen bond O1-H···O12 2.18 Å | 7.1
5: H18-O1-C2-C3 -82°; O1-C2-C3-C4 67°; C10-C11-O12-C13 -57°; C11-O12-C13-F14 73° | 10.9

OC[C@H]1CC[C@@H]2CSCC[C@]2(OC(F)(F)F)O1

1: H18-O1-C2-C3 61°; O1-C2-C3-C4 174°; C10-C11-O12-C13 -39°; C11-O12-C13-F14 -162°; C2 on C3 axial; C7 on C6 axial; C10 on C11 equatorial; O12 on C11 axial; C5 on C6 equatorial; O12 on C11 equatorial; O17 on C11 axial | 0.0
2: H18-O1-C2-C3 -179°; O1-C2-C3-C4 70°; C10-C11-O12-C13 -41°; C11-O12-C13-F14 -43°; C2 on C3 axial; C7 on C6 axial; C10 on C11 equatorial; O12 on C11 axial; C5 on C6 equatorial; O12 on C11 equatorial; O17 on C11 axial | 3.5
3: H18-O1-C2-C3 58°; O1-C2-C3-C4 -175°; C10-C11-O12-C13 41°; C11-O12-C13-F14 -76°; C2 on C3 axial; C7 on C6 axial; C10 on C11 equatorial; O12 on C11 axial; C5 on C6 equatorial; O12 on C11 equatorial; O17 on C11 axial | 4.6
4: H18-O1-C2-C3 79°; O1-C2-C3-C4 62°; C10-C11-O12-C13 -51°; C11-O12-C13-F14 81°; C2 on C3 equatorial; C7 on C6 equatorial; C10 on C11 axial; O12 on C11 equatorial; C5 on C6 axial; O12 on C11 axial; O17 on C11 equatorial | 8.6
5: H18-O1-C2-C3 -174°; O1-C2-C3-C4 74°; C10-C11-O12-C13 40°; C11-O12-C13-F14 167°; C2 on C3 axial; C7 on C6 axial; C10 on C11 equatorial; O12 on C11 axial; C5 on C6 equatorial; O12 on C11 equatorial; O17 on C11 axial | 9.4

OC[C@H]1CC[C@@H]2CSCC[C@@]2(OC(F)(F)F)O1

1: H18-O1-C2-C3 50°; O1-C2-C3-C4 178°; C10-C11-O12-C13 54°; C11-O12-C13-F14 42°; C2 on C3 equatorial; C7 on C6 equatorial; C10 on C11 equatorial; O12 on C11 axial; C5 on C6 equatorial; O12 on C11 axial; O17 on C11 equatorial | 0.0
2: H18-O1-C2-C3 -58°; O1-C2-C3-C4 -61°; C10-C11-O12-C13 57°; C11-O12-C13-F14 -72°; C2 on C3 equatorial; C7 on C6 equatorial; C10 on C11 equatorial; O12 on C11 axial; C5 on C6 equatorial; O12 on C11 axial; O17 on C11 equatorial | 0.1
3: H18-O1-C2-C3 75°; O1-C2-C3-C4 63°; C10-C11-O12-C13 56°; C11-O12-C13-F14 166°; C2 on C3 equatorial; C7 on C6 equatorial; C10 on C11 equatorial; O12 on C11 axial; C5 on C6 equatorial; O12 on C11 axial; O17 on C11 equatorial | 7.6
4: H18-O1-C2-C3 174°; O1-C2-C3-C4 62°; C10-C11-O12-C13 56°; C11-O12-C13-F14 165°; C2 on C3 equatorial; C7 on C6 equatorial; C10 on C11 equatorial; O12 on C11 axial; C5 on C6 equatorial; O12 on C11 axial; O17 on C11 equatorial | 7.7

CCN[C@H](c1ccsc1Cl)C(F)(F)OC(=O)[C@H]1Cc2ccccc21

1: C1-C2-N3-C4 175°; C2-N3-C4-C5 -67°; N3-C4-C5-C6 -52°; N3-C4-C11-F12 177°; C4-C11-O14-C15 180° | 0.0
2: C1-C2-N3-C4 -179°; C2-N3-C4-C5 -74°; N3-C4-C5-C6 -37°; N3-C4-C11-F12 177°; C4-C11-O14-C15 -84°; hydrogen bond N3-H···O16 2.28 Å | 3.3
3: C1-C2-N3-C4 -178°; C2-N3-C4-C5 -70°; N3-C4-C5-C6 -57°; N3-C4-C11-F12 -61°; C4-C11-O14-C15 -177° | 6.3
4: C1-C2-N3-C4 -176°; C2-N3-C4-C5 -69°; N3-C4-C5-C6 -43°; N3-C4-C11-F12 -178°; C4-C11-O14-C15 -176° | 7.4
5: C1-C2-N3-C4 179°; C2-N3-C4-C5 -63°; N3-C4-C5-C6 -48°; N3-C4-C11-F12 -64°; C4-C11-O14-C15 -84° | 9.0

CCN[C@H](c1ccsc1Cl)C(F)(F)OC(=O)[C@@H]1Cc2ccccc21

1: C1-C2-N3-C4 -177°; C2-N3-C4-C5 -71°; N3-C4-C5-C6 -34°; N3-C4-C11-F12 -170°; C4-C11-O14-C15 176° | 0.0
2: C1-C2-N3-C4 -68°; C2-N3-C4-C5 -59°; N3-C4-C5-C6 -49°; N3-C4-C11-F12 -61°; C4-C11-O14-C15 -178° | 1.3
3: C1-C2-N3-C4 -77°; C2-N3-C4-C5 -70°; N3-C4-C5-C6 -67°; N3-C4-C11-F12 -68°; C4-C11-O14-C15 57° | 4.1
4: C1-C2-N3-C4 -70°; C2-N3-C4-C5 -60°; N3-C4-C5-C6 -55°; N3-C4-C11-F12 -61°; C4-C11-O14-C15 178° | 5.6
5: C1-C2-N3-C4 166°; C2-N3-C4-C5 -147°; N3-C4-C5-C6 -46°; N3-C4-C11-F12 -179°; C4-C11-O14-C15 -65° | 8.9

C[C@H](C1CCCCC1)[C@]1(N(C)C)CC[C@@H](B(O)O)C1

1: C1-C2-C3-C4 61°; C1-C2-C9-N10 84°; C2-C9-N10-C11 -178°; C14-C15-B16-O17 -30°; C15-B16-O17-H46 2°; C2 on C3 equatorial | 0.0
2: C1-C2-C3-C4 -57°; C1-C2-C9-N10 78°; C2-C9-N10-C11 179°; C14-C15-B16-O17 -109°; C15-B16-O17-H46 178°; C2 on C3 equatorial | 2.0
3: C1-C2-C3-C4 -38°; C1-C2-C9-N10 -51°; C2-C9-N10-C11 -52°; C14-C15-B16-O17 18°; C15-B16-O17-H46 -4° | 3.5
4: C1-C2-C3-C4 -54°; C1-C2-C9-N10 -96°; C2-C9-N10-C11 49°; C14-C15-B16-O17 -27°; C15-B16-O17-H46 -174° | 9.2
5: C1-C2-C3-C4 143°; C1-C2-C9-N10 178°; C2-C9-N10-C11 -166°; C14-C15-B16-O17 -102°; C15-B16-O17-H46 -2° | 12.1